# Computed weakest bonds of unstable molecules (gas phase, 298.15 K, ±1.9 kJ/mol)

| molecule | weakest bond | bond dissociation enthalpy (kJ/mol) |
| --- | --- | --- |
| NC(=O)CO[N+](=O)[O-] | N-O | 161 |
| NN1CCN([N+](=O)[O-])CC1 | N-N | 203 |
| OOCC=CCS | O-O | 187 |